# Calculated proton affinities (gas phase, 298.15 K, machine-learned potential, ±2 kJ/mol)

## CC(=O)Nc1ccc2cc(O)oc2c1

{"ion_formed": "CC(=[OH+])Nc1ccc2cc(O)oc2c1", "atom": "O", "proton_affinity_kj_per_mol": 898.5}
{"ion_formed": "CC(=O)Nc1ccc2cc([OH2+])oc2c1", "atom": "O", "proton_affinity_kj_per_mol": 712.3}

## CS(=O)C1CCC(C(F)F)CC1

{"ion_formed": "CS(=[OH+])C1CCC(C(F)F)CC1", "atom": "O", "proton_affinity_kj_per_mol": 901.1}